## Calculated isomers (isolated molecules, 298.15 K, from a machine-learned potential, ±0.9 kJ/mol)

### C11H12N2O5

isomer                                        ΔH relative to the lowest isomer listed (kJ/mol)
O=C(C[C@H]1CCc2onnc2C1)[C@H]1O[C@H]1C(=O)O    0.0
O=C(C[C@@H]1CCc2onnc2C1)[C@H]1O[C@H]1C(=O)O   1.1
O=C(O)[C@@H]1O[C@H]1C(=O)C[C@H]1CCc2onnc2C1   1.3
O=C(O)[C@@H]1O[C@H]1C(=O)C[C@@H]1CCc2onnc2C1  6.8

### C6H10F3NO2

isomer                                 ΔH relative to the lowest isomer listed (kJ/mol)
C[C@@H]1C[C@H](O)[C@@H](OC(F)(F)F)N1   0.0
C[C@@H]1C[C@@H](O)[C@H](OC(F)(F)F)N1   0.9
C[C@@H]1C[C@H](O)[C@H](OC(F)(F)F)N1    4.2
C[C@@H]1C[C@@H](O)[C@@H](OC(F)(F)F)N1  5.9

### C12H17N

isomer                       ΔH relative to the lowest isomer listed (kJ/mol)
N[C@@H]1CCCC[C@H]1c1ccccc1   0.0
N[C@@H]1CCCC[C@@H]1c1ccccc1  6.1

### C6H10O2S

isomer                 ΔH relative to the lowest isomer listed (kJ/mol)
CS/C=C(/O)C[C@@H]1CO1  0.0
CS/C=C(\O)C[C@@H]1CO1  1.9